Electron affinities of radicals, computed (gas phase, 298.15 K, from a machine-learned potential, ±0.4 kcal/mol)

radical: anion; electron affinity (kcal/mol)
[C]#CCOCC#N: [C-]#CCOCC#N; 82.4
C#CCO[CH]C#N: C#CCO[CH-]C#N; 32.0